Conformers, calculated (isolated molecules, atoms numbered as in the SMILES, hydrogens last, ±0.004 eV):

**COC(CF)OC**

{"conformer": "1", "shape": "C1-O2-C3-C4 -55°; O2-C3-C4-F5 -53°; O2-C3-O6-C7 64°", "energy_above_the_lowest_ev": 0.000}
{"conformer": "2", "shape": "C1-O2-C3-C4 -175°; O2-C3-C4-F5 176°; O2-C3-O6-C7 -144°", "energy_above_the_lowest_ev": 0.027}
{"conformer": "3", "shape": "C1-O2-C3-C4 168°; O2-C3-C4-F5 -73°; O2-C3-O6-C7 -59°", "energy_above_the_lowest_ev": 0.030}
{"conformer": "4", "shape": "C1-O2-C3-C4 171°; O2-C3-C4-F5 56°; O2-C3-O6-C7 -60°", "energy_above_the_lowest_ev": 0.060}

**OCCCC[C@H](Br)[C@H]1CO1**

{"conformer": "1", "shape": "H11-O1-C2-C3 -66°; O1-C2-C3-C4 65°; C2-C3-C4-C5 177°; C3-C4-C5-C6 -179°; C4-C5-C6-Br7 -67°", "energy_above_the_lowest_ev": 0.000}
{"conformer": "2", "shape": "H11-O1-C2-C3 -179°; O1-C2-C3-C4 64°; C2-C3-C4-C5 -178°; C3-C4-C5-C6 179°; C4-C5-C6-Br7 -176°", "energy_above_the_lowest_ev": 0.003}
{"conformer": "3", "shape": "H11-O1-C2-C3 69°; O1-C2-C3-C4 -65°; C2-C3-C4-C5 -179°; C3-C4-C5-C6 179°; C4-C5-C6-Br7 -177°", "energy_above_the_lowest_ev": 0.005}
{"conformer": "4", "shape": "H11-O1-C2-C3 -64°; O1-C2-C3-C4 -55°; C2-C3-C4-C5 -56°; C3-C4-C5-C6 -55°; C4-C5-C6-Br7 -63°", "energy_above_the_lowest_ev": 0.006}
{"conformer": "5", "shape": "H11-O1-C2-C3 178°; O1-C2-C3-C4 55°; C2-C3-C4-C5 54°; C3-C4-C5-C6 60°; C4-C5-C6-Br7 -179°", "energy_above_the_lowest_ev": 0.008}

**OCCCC[C@H](Br)[C@@H]1CO1**

{"conformer": "1", "shape": "H11-O1-C2-C3 -72°; O1-C2-C3-C4 57°; C2-C3-C4-C5 66°; C3-C4-C5-C6 -161°; C4-C5-C6-Br7 -160°; hydrogen bond O1-H···O10 2.02 Å", "energy_above_the_lowest_ev": 0.000}
{"conformer": "2", "shape": "H11-O1-C2-C3 174°; O1-C2-C3-C4 74°; C2-C3-C4-C5 -61°; C3-C4-C5-C6 -55°; C4-C5-C6-Br7 -61°", "energy_above_the_lowest_ev": 0.024}
{"conformer": "3", "shape": "H11-O1-C2-C3 -178°; O1-C2-C3-C4 77°; C2-C3-C4-C5 -59°; C3-C4-C5-C6 -54°; C4-C5-C6-Br7 -61°", "energy_above_the_lowest_ev": 0.062}
{"conformer": "4", "shape": "H11-O1-C2-C3 64°; O1-C2-C3-C4 178°; C2-C3-C4-C5 -173°; C3-C4-C5-C6 -57°; C4-C5-C6-Br7 -62°", "energy_above_the_lowest_ev": 0.074}
{"conformer": "5", "shape": "H11-O1-C2-C3 67°; O1-C2-C3-C4 56°; C2-C3-C4-C5 65°; C3-C4-C5-C6 174°; C4-C5-C6-Br7 -173°", "energy_above_the_lowest_ev": 0.078}

**N#Cc1ccccc1NC(=O)c1ccncn1**

{"conformer": "1", "shape": "C7-C8-N9-C10 0°; C8-N9-C10-O11 0°; N9-C10-C12-C13 180°; hydrogen bond N9-H···N17 2.11 Å", "energy_above_the_lowest_ev": 0.000}
{"conformer": "2", "shape": "C7-C8-N9-C10 -125°; C8-N9-C10-O11 -4°; N9-C10-C12-C13 174°", "energy_above_the_lowest_ev": 0.189}

**O=C1OC[C@H](S)[C@H]1c1ccc([N+](=O)[O-])cc1**

{"conformer": "1", "shape": "C4-C5-S6-H20 172°; C5-C7-C8-C9 -96°; C10-C11-N12-O13 0°", "energy_above_the_lowest_ev": 0.000}
{"conformer": "2", "shape": "C4-C5-S6-H20 73°; C5-C7-C8-C9 -102°; C10-C11-N12-O13 179°", "energy_above_the_lowest_ev": 0.020}
{"conformer": "3", "shape": "C4-C5-S6-H20 65°; C5-C7-C8-C9 178°; C10-C11-N12-O13 3°", "energy_above_the_lowest_ev": 0.037}
{"conformer": "4", "shape": "C4-C5-S6-H20 -57°; C5-C7-C8-C9 -81°; C10-C11-N12-O13 180°", "energy_above_the_lowest_ev": 0.061}

**CS[C@H]1CCC[C@H]2[C@H](CSc3nnnc4nonc34)CCC[C@H]21**

{"conformer": "1", "shape": "C1-S2-C3-C4 179°; C7-C8-C9-S10 71°; C8-C9-S10-C11 -102°; C9-S10-C11-N12 -1°; S2 on C3 equatorial; C8 on C7 equatorial; C22 on C23 axial; C6 on C7 axial; C9 on C8 axial; C3 on C23 equatorial", "energy_above_the_lowest_ev": 0.000}
{"conformer": "2", "shape": "C1-S2-C3-C4 176°; C7-C8-C9-S10 65°; C8-C9-S10-C11 78°; C9-S10-C11-N12 2°; S2 on C3 equatorial; C8 on C7 equatorial; C22 on C23 axial; C6 on C7 axial; C9 on C8 axial; C3 on C23 equatorial", "energy_above_the_lowest_ev": 0.072}
{"conformer": "3", "shape": "C1-S2-C3-C4 73°; C7-C8-C9-S10 165°; C8-C9-S10-C11 105°; C9-S10-C11-N12 2°; S2 on C3 equatorial; C8 on C7 equatorial; C22 on C23 axial; C6 on C7 axial; C9 on C8 axial; C3 on C23 equatorial", "energy_above_the_lowest_ev": 0.100}
{"conformer": "4", "shape": "C1-S2-C3-C4 168°; C7-C8-C9-S10 -73°; C8-C9-S10-C11 95°; C9-S10-C11-N12 -1°; S2 on C3 equatorial; C8 on C7 equatorial; C22 on C23 axial; C6 on C7 axial; C9 on C8 axial; C3 on C23 equatorial", "energy_above_the_lowest_ev": 0.143}
{"conformer": "5", "shape": "C1-S2-C3-C4 -37°; C7-C8-C9-S10 -64°; C8-C9-S10-C11 177°; C9-S10-C11-N12 1°; S2 on C3 equatorial; C8 on C7 equatorial; C22 on C23 axial; C6 on C7 axial; C9 on C8 axial; C3 on C23 equatorial", "energy_above_the_lowest_ev": 0.298}